**Reaction thermochemistry (calculated, isolated molecules, 298.15 K, from a machine-learned potential, ±0.02 eV)**

reaction	heat of reaction (eV)	ΔG (eV)
CSCN=CCC#N + hydrogen peroxide (OO) → CS(=O)CN=CCC#N + water (O)	-2.278	-2.200
CSCN=CCC#N + water (O) → CSCN=CCC(N)=O	-0.829	-0.344
CSCN=CCC#N + hydrogen ([H][H]) → CSCNCCC#N	-0.995	-0.614
CSCN=CCC#N + methane (C) → acetonitrile (CC#N) + CC=NCSC	-0.005	-0.072
O=C(NCS)OCCO + chlorine (ClCl) → O=C(NCS)OC(Cl)CO + hydrogen chloride (Cl)	-1.295	-1.275
O=C(NCS)OCCO → O=CCOC(=O)NCS + hydrogen ([H][H])	0.893	0.508
O=C(NCS)OCCO + methane (C) → ethanol (CCO) + COC(=O)NCS	0.267	0.141
O=C(NCS)OCCO → C=COC(=O)NCS + water (O)	0.401	-0.110